Conformers (computed, gas phase, atoms numbered as in the SMILES, hydrogens last, ±0.004 eV)

**C=C/C=C(/Oc1ccccc1)C(=O)NC(C)=O**

conformer	shape	relative energy (eV)
1	C1-C2-C3-C4 178°; C3-C4-O5-C6 69°; C4-O5-C6-C7 -166°; C3-C4-C12-O13 -3°; C4-C12-N14-C15 180°	0.000
2	C1-C2-C3-C4 -179°; C3-C4-O5-C6 -14°; C4-O5-C6-C7 -72°; C3-C4-C12-O13 -43°; C4-C12-N14-C15 -32°	0.177
3	C1-C2-C3-C4 -179°; C3-C4-O5-C6 -12°; C4-O5-C6-C7 109°; C3-C4-C12-O13 -45°; C4-C12-N14-C15 -30°	0.177
4	C1-C2-C3-C4 180°; C3-C4-O5-C6 -114°; C4-O5-C6-C7 -166°; C3-C4-C12-O13 21°; C4-C12-N14-C15 -174°	0.183

**C=C/C=C(\Oc1ccccc1)C(=O)NC(C)=O**

conformer	shape	relative energy (eV)
1	C1-C2-C3-C4 -180°; C3-C4-O5-C6 103°; C4-O5-C6-C7 -13°; C3-C4-C12-O13 -12°; C4-C12-N14-C15 178°	0.000
2	C1-C2-C3-C4 180°; C3-C4-O5-C6 -99°; C4-O5-C6-C7 9°; C3-C4-C12-O13 10°; C4-C12-N14-C15 -180°	0.000
3	C1-C2-C3-C4 0°; C3-C4-O5-C6 -98°; C4-O5-C6-C7 9°; C3-C4-C12-O13 10°; C4-C12-N14-C15 -180°	0.125
4	C1-C2-C3-C4 0°; C3-C4-O5-C6 103°; C4-O5-C6-C7 170°; C3-C4-C12-O13 -13°; C4-C12-N14-C15 178°	0.126
5	C1-C2-C3-C4 -180°; C3-C4-O5-C6 -106°; C4-O5-C6-C7 10°; C3-C4-C12-O13 12°; C4-C12-N14-C15 -175°	0.222